## Calculated reaction thermochemistry (isolated molecules, 298.15 K, ±3 kJ/mol)

reaction: type; ΔH (kJ/mol)
Clc1[nH]c2c(-c3ccccc3)cccc2c1Cl + hydrogen chloride, Cl ⇌ Clc1cc2cccc(-c3ccccc3)c2[nH]1 + chlorine, ClCl: reverse of the chlorination of the aromatic ring; 112
O=[N+]([O-])c1cccc(-c2cccc3cc(Cl)[nH]c23)c1 + water, O ⇌ Clc1cc2cccc(-c3ccccc3)c2[nH]1 + nitric acid, O[N+](=O)[O-]: reverse of the nitration of the aromatic ring with nitric acid; 126
Clc1[nH]c2c(Br)cccc2c1Cl + hydrogen chloride, Cl ⇌ Clc1cc2cccc(Br)c2[nH]1 + chlorine, ClCl: reverse of the chlorination of the aromatic ring; 110
O=[N+]([O-])c1cc(Br)c2[nH]c(Cl)cc2c1 + water, O ⇌ Clc1cc2cccc(Br)c2[nH]1 + nitric acid, O[N+](=O)[O-]: reverse of the nitration of the aromatic ring with nitric acid; 127
O=[N+]([O-])c1ccc(Cl)c2[nH]c(Br)cc12 + water, O ⇌ Clc1cccc2cc(Br)[nH]c12 + nitric acid, O[N+](=O)[O-]: reverse of the nitration of the aromatic ring with nitric acid; 126
Clc1ccc2cc(Br)[nH]c2c1Cl + hydrogen chloride, Cl ⇌ Clc1cccc2cc(Br)[nH]c12 + chlorine, ClCl: reverse of the chlorination of the aromatic ring; 114